Bond lengths and angles (computed, isolated molecules, atoms numbered as in the SMILES, hydrogens last)

**N#Cc1ccc(N[C@H](CCl)C(=O)O)cc1**

bond: length (Å)
N1#C2: 1.159
C2-C3: 1.431
C3:C4: 1.393
C4:C5: 1.387
C5:C6: 1.401
C6-N7: 1.376
N7-C8: 1.432
C8-C9: 1.528
C9-Cl10: 1.779
C8-C11: 1.518
C11=O12: 1.200
C11-O13: 1.340
C6:C14: 1.405
C14:C15: 1.379
C15:C3: 1.400

angle: value (degrees)
N1-C2-C3: 179.9
C2-C3-C4: 120.4
C2-C3-C15: 120.4
C4-C3-C15: 119.2
C3-C4-C5: 120.6
C4-C5-C6: 120.4
C5-C6-N7: 122.5
C5-C6-C14: 118.6
N7-C6-C14: 118.9
C6-N7-C8: 122.6
N7-C8-C9: 113.4
N7-C8-C11: 108.3
C9-C8-C11: 110.6
C8-C9-Cl10: 111.1

**NC(=O)[C@H](N)C(=O)O**

bond: length (Å)
N1-C2: 1.345
C2=O3: 1.217
C2-C4: 1.540
C4-N5: 1.451
C4-C6: 1.535
C6=O7: 1.206
C6-O8: 1.322

angle: value (degrees)
N1-C2-O3: 124.8
N1-C2-C4: 115.1
O3-C2-C4: 120.0
C2-C4-N5: 109.9
C2-C4-C6: 110.7
N5-C4-C6: 110.6
C4-C6-O7: 122.6
C4-C6-O8: 113.7
O7-C6-O8: 123.7

**NC(=O)[C@H](NC(F)(F)F)C(=O)O**

bond: length (Å)
N1-C2: 1.333
C2=O3: 1.227
C2-C4: 1.526
C4-N5: 1.449
N5-C6: 1.402
C6-F7: 1.345
C6-F8: 1.336
C6-F9: 1.327
C4-C10: 1.540
C10=O11: 1.201
C10-O12: 1.320

angle: value (degrees)
N1-C2-O3: 124.6
N1-C2-C4: 116.3
O3-C2-C4: 119.1
C2-C4-N5: 114.3
C2-C4-C10: 110.3
N5-C4-C10: 108.9
C4-N5-C6: 115.2
N5-C6-F7: 114.4
N5-C6-F8: 110.3
N5-C6-F9: 109.7
F7-C6-F8: 106.1
F7-C6-F9: 107.2
F8-C6-F9: 108.9
C4-C10-O11: 120.7

**NC(=O)[C@H](NC1CC1)C(=O)O**

bond: length (Å)
N1-C2: 1.345
C2=O3: 1.217
C2-C4: 1.539
C4-N5: 1.450
N5-C6: 1.441
C6-C7: 1.500
C7-C8: 1.507
C4-C9: 1.534
C9=O10: 1.206
C9-O11: 1.323
C8-C6: 1.494

angle: value (degrees)
N1-C2-O3: 124.8
N1-C2-C4: 115.0
O3-C2-C4: 120.2
C2-C4-N5: 110.2
C2-C4-C9: 111.0
N5-C4-C9: 110.9
C4-N5-C6: 113.9
N5-C6-C7: 117.7
N5-C6-C8: 117.4
C7-C6-C8: 60.4
C6-C7-C8: 59.6
C7-C8-C6: 60.0
C4-C9-O10: 122.7
C4-C9-O11: 113.5

**NC(=O)[C@H](NCF)C(=O)O**

bond: length (Å)
N1-C2: 1.344
C2=O3: 1.216
C2-C4: 1.540
C4-N5: 1.449
N5-C6: 1.419
C6-F7: 1.394
C4-C8: 1.531
C8=O9: 1.204
C8-O10: 1.326

angle: value (degrees)
N1-C2-O3: 125.0
N1-C2-C4: 114.8
O3-C2-C4: 120.1
C2-C4-N5: 109.0
C2-C4-C8: 110.5
N5-C4-C8: 111.6
C4-N5-C6: 115.2
N5-C6-F7: 112.2
C4-C8-O9: 122.4
C4-C8-O10: 114.3
O9-C8-O10: 123.4

**NC(=O)[C@H](NCO)C(=O)O**

bond: length (Å)
N1-C2: 1.332
C2=O3: 1.232
C2-C4: 1.529
C4-N5: 1.440
N5-C6: 1.432
C6-O7: 1.429
C4-C8: 1.543
C8=O9: 1.203
C8-O10: 1.319

angle: value (degrees)
N1-C2-O3: 123.3
N1-C2-C4: 116.7
O3-C2-C4: 119.9
C2-C4-N5: 115.5
C2-C4-C8: 112.2
N5-C4-C8: 108.4
C4-N5-C6: 118.8
N5-C6-O7: 112.2
C4-C8-O9: 120.3
C4-C8-O10: 116.2
O9-C8-O10: 123.4